## Proton affinities, computed (gas phase, 298.15 K, ±2 kJ/mol)

### CCCC(=O)OC(C)CS(C)(=O)=O

{"ion_formed": "CCCC(=[OH+])OC(C)CS(C)(=O)=O", "atom": "O", "proton_affinity_kj_per_mol": 881}

### N#CCc1cc[nH]n1

{"ion_formed": "N#CCc1cc[nH][nH+]1", "atom": "N", "proton_affinity_kj_per_mol": 877}
{"ion_formed": "[NH+]#CCc1cc[nH]n1", "atom": "N", "proton_affinity_kj_per_mol": 814}

### C=CCNC(=O)CS(C)(=O)=O

{"ion_formed": "C=CCNC(=[OH+])CS(C)(=O)=O", "atom": "O", "proton_affinity_kj_per_mol": 882}

### COC(=O)c1cccc(NCN(C)C)c1

{"ion_formed": "COC(=O)c1cccc(NC[NH+](C)C)c1", "atom": "N", "proton_affinity_kj_per_mol": 971}
{"ion_formed": "COC(=O)c1cccc([NH2+]CN(C)C)c1", "atom": "N", "proton_affinity_kj_per_mol": 923}
{"ion_formed": "COC(=[OH+])c1cccc(NCN(C)C)c1", "atom": "O", "proton_affinity_kj_per_mol": 882}

### CSc1ccc2cc(C)oc2c1

{"ion_formed": "C[SH+]c1ccc2cc(C)oc2c1", "atom": "S", "proton_affinity_kj_per_mol": 863}

### C1CNC2CNCSC2C1

{"ion_formed": "C1C[NH2+]C2CNCSC2C1", "atom": "N", "proton_affinity_kj_per_mol": 983}
{"ion_formed": "C1CNC2C[NH2+]CSC2C1", "atom": "N", "proton_affinity_kj_per_mol": 954}
{"ion_formed": "C1CNC2CNC[SH+]C2C1", "atom": "S", "proton_affinity_kj_per_mol": 874}